Reaction enthalpies from bond strengths (computed, gas phase, 298.15 K, bond dissociation enthalpies in kcal/mol, from a machine-learned potential, ±0.6 kcal/mol)

COC(=O)c1nccc(Br)n1 + Cl → COC(=O)c1ncc(Cl)c(Br)n1 + [H][H]; broken C-H in COC(=O)c1nccc(Br)n1 115.8, Cl-H in Cl 103.0; formed C-Cl in COC(=O)c1ncc(Cl)c(Br)n1 96.5, H-H in [H][H] 104.1; ΔH 218.8 - 200.6 = 18.2 kcal/mol

COC(=O)c1nccc(C(C)(C)C)n1 + Cl → COC(=O)c1nccc(C(C)(C)CCl)n1 + [H][H]; broken C-H in COC(=O)c1nccc(C(C)(C)C)n1 102.4, Cl-H in Cl 103.0; formed C-Cl in COC(=O)c1nccc(C(C)(C)CCl)n1 86.4, H-H in [H][H] 104.1; ΔH 205.4 - 190.5 = 14.9 kcal/mol